Calculated reaction energies (isolated molecules, 298.15 K, ±0.5 to 1 kcal/mol):

| reaction | type | heat of reaction (kcal/mol) | ΔG (kcal/mol) |
| --- | --- | --- | --- |
| CCOC(=O)NCC=O + [H][H] (hydrogen) → CCOC(=O)NCCO | hydrogenation of the C=O bond | -18.4 | -9.2 |
| CCOC(=O)NCC=O + C (methane) → CC (ethane) + COC(=O)NCC=O | exchange of groups with methane | 5.6 | 4.6 |
| CCOC(=O)NCC=O + OO (hydrogen peroxide) → CCOC(=O)NCC(=O)O + O (water) | oxidation of the C(=O)-H group with hydrogen peroxide | -87.8 | -86.6 |
| CCOC(=O)NCC=O + NO (hydroxylamine) → CCOC(=O)NCC=NO + O (water) | oxime formation | -12.1 | -10.7 |
| CCOC(=O)NCC=O + CO (methanol) → CCOC(=O)NCC(O)OC | addition of methanol to the carbonyl group | -13.6 | -0.1 |
| CCOC(=O)NCC=O + ClCl (chlorine) → CCOC(=O)NC(Cl)C=O + Cl (hydrogen chloride) | chlorination of a saturated carbon | -29.0 | -28.5 |
| CCOC(=O)NCC=O + C#N (hydrogen cyanide) → CCOC(=O)NCC(O)C#N | addition of hydrogen cyanide to the carbonyl group | -15.6 | -3.6 |
| CCOC(=O)NCC=O + O (water) → CCOC(=O)O + NCC=O | hydrolysis of the C(=O)-N bond | 8.1 | 6.5 |
| CC(=O)NCC=CCC#N + Br (hydrogen bromide) → CC(=O)NCCC(Br)CC#N | addition of hydrogen bromide to the C=C bond | -19.0 | -7.3 |
| CC(=O)NCC=CCC#N + ClCl (chlorine) → CC(=O)NC(Cl)C=CCC#N + Cl (hydrogen chloride) | chlorination of a saturated carbon | -29.9 | -29.5 |
| CC(=O)NCC=CCC#N + Br (hydrogen bromide) → CC(=O)NCC(Br)CCC#N | addition of hydrogen bromide to the C=C bond | -21.0 | -9.3 |
| CC(=O)NCC=CCC#N + Cl (hydrogen chloride) → CC(=O)NCCC(Cl)CC#N | addition of hydrogen chloride to the C=C bond | -17.2 | -5.6 |
| CC(=O)NCC=CCC#N + C=CC=C (1,3-butadiene) → CC(=O)NCC1CC=CCC1CC#N | Diels-Alder reaction with 1,3-butadiene | -42.9 | -27.0 |
| CC(=O)NCC=CCC#N + O (water) → CC(=O)NCC(O)CCC#N | addition of water to the C=C bond | -15.9 | -2.9 |
| CC(=O)NCC=CCC#N + ClCl (chlorine) → N#CCC=CCNC(=O)CCl + Cl (hydrogen chloride) | chlorination of a saturated carbon | -26.9 | -25.4 |
| CC(=O)NCC=CCC#N + O (water) → CC(=O)NCCC(O)CC#N | addition of water to the C=C bond | -12.6 | -0.6 |
| CC(=O)Nc1ccnc(OC(C)=O)c1 + C (methane) → CC (ethane) + CC(=O)Oc1cc(NC=O)ccn1 | exchange of groups with methane | 9.0 | 8.9 |
| CC(=O)Nc1ccnc(OC(C)=O)c1 + O (water) → CC(=O)Nc1ccnc(O)c1 + CC(=O)O (acetic acid) | hydrolysis of the C(=O)-O bond | -7.3 | -8.4 |
| CC(=O)Nc1ccnc(OC(C)=O)c1 + O (water) → CC(=O)O (acetic acid) + CC(=O)Oc1cc(N)ccn1 | hydrolysis of the C(=O)-N bond | -0.2 | -1.6 |
| CC(=O)Nc1ccnc(OC(C)=O)c1 + O[N+](=O)[O-] (nitric acid) → CC(=O)Nc1cc(OC(C)=O)ncc1[N+](=O)[O-] + O (water) | nitration of the aromatic ring with nitric acid | -29.1 | -27.1 |
| CC(=O)Nc1ccnc(OC(C)=O)c1 + ClCl (chlorine) → CC(=O)Nc1ccnc(OC(=O)CCl)c1 + Cl (hydrogen chloride) | chlorination of a saturated carbon | -22.9 | -21.9 |
| CC(=O)Nc1ccnc(OC(C)=O)c1 + ClCl (chlorine) → CC(=O)Oc1cc(NC(=O)CCl)ccn1 + Cl (hydrogen chloride) | chlorination of a saturated carbon | -26.6 | -25.2 |
| CC(=O)Nc1ccnc(OC(C)=O)c1 + ClCl (chlorine) → CC(=O)Nc1cc(Cl)nc(OC(C)=O)c1 + Cl (hydrogen chloride) | chlorination of the aromatic ring | -30.2 | -29.6 |
| CC(=O)Nc1ccnc(OC(C)=O)c1 + ClCl (chlorine) → CC(=O)Nc1ccnc(OC(C)=O)c1Cl + Cl (hydrogen chloride) | chlorination of the aromatic ring | -28.8 | -27.9 |
| CBN(C)C + ClCl (chlorine) → CN(C)BCCl + Cl (hydrogen chloride) | chlorination of a saturated carbon | -26.2 | -25.5 |
| CBN(C)C + ClCl (chlorine) → CBN(C)CCl + Cl (hydrogen chloride) | chlorination of a saturated carbon | -30.9 | -30.6 |
| CN(C)c1cc(C(F)(F)F)cc(S(C)(=O)=O)c1 + O[N+](=O)[O-] (nitric acid) → CN(C)c1cc(S(C)(=O)=O)cc(C(F)(F)F)c1[N+](=O)[O-] + O (water) | nitration of the aromatic ring with nitric acid | -16.8 | -14.8 |
| CN(C)c1cc(C(F)(F)F)cc(S(C)(=O)=O)c1 + C (methane) → Cc1cc(N(C)C)cc(S(C)(=O)=O)c1 + FC(F)F (fluoroform) | exchange of groups with methane | 4.5 | 2.0 |
| CN(C)c1cc(C(F)(F)F)cc(S(C)(=O)=O)c1 + ClCl (chlorine) → CN(C)c1cc(C(F)(F)F)cc(S(=O)(=O)CCl)c1 + Cl (hydrogen chloride) | chlorination of a saturated carbon | -23.2 | -22.3 |
| CN(C)c1cc(C(F)(F)F)cc(S(C)(=O)=O)c1 + ClCl (chlorine) → CN(CCl)c1cc(C(F)(F)F)cc(S(C)(=O)=O)c1 + Cl (hydrogen chloride) | chlorination of a saturated carbon | -32.1 | -30.9 |
| CN(C)c1cc(C(F)(F)F)cc(S(C)(=O)=O)c1 + O[N+](=O)[O-] (nitric acid) → CN(C)c1cc(C(F)(F)F)c([N+](=O)[O-])c(S(C)(=O)=O)c1 + O (water) | nitration of the aromatic ring with nitric acid | -18.7 | -16.8 |
| CN(C)c1cc(C(F)(F)F)cc(S(C)(=O)=O)c1 + ClCl (chlorine) → CN(C)c1cc(C(F)(F)F)cc(S(C)(=O)=O)c1Cl + Cl (hydrogen chloride) | chlorination of the aromatic ring | -21.7 | -20.1 |
| CN(C)c1cc(C(F)(F)F)cc(S(C)(=O)=O)c1 + ClCl (chlorine) → CN(C)c1cc(S(C)(=O)=O)cc(C(F)(F)F)c1Cl + Cl (hydrogen chloride) | chlorination of the aromatic ring | -22.4 | -20.9 |
| O=Cc1cccc(CCC(=O)O)c1 + O (water) → O=C(O)CCc1cccc(C(O)O)c1 | hydration of the carbonyl group | -3.0 | 8.3 |
| O=Cc1cccc(CCC(=O)O)c1 + C#N (hydrogen cyanide) → N#CC(O)c1cccc(CCC(=O)O)c1 | addition of hydrogen cyanide to the carbonyl group | -8.9 | 2.0 |
| O=Cc1cccc(CCC(=O)O)c1 + ClCl (chlorine) → O=Cc1cc(Cl)cc(CCC(=O)O)c1 + Cl (hydrogen chloride) | chlorination of the aromatic ring | -28.8 | -28.3 |
| O=Cc1cccc(CCC(=O)O)c1 + CO (methanol) → COC(=O)CCc1cccc(C=O)c1 + O (water) | esterification with methanol | -5.1 | -3.7 |
| O=Cc1cccc(CCC(=O)O)c1 + O[N+](=O)[O-] (nitric acid) → O=Cc1cc(CCC(=O)O)ccc1[N+](=O)[O-] + O (water) | nitration of the aromatic ring with nitric acid | -25.0 | -23.5 |
| O=Cc1cccc(CCC(=O)O)c1 + ClCl (chlorine) → O=Cc1cccc(CC(Cl)C(=O)O)c1 + Cl (hydrogen chloride) | chlorination of a saturated carbon | -25.7 | -25.2 |
| O=Cc1cccc(CCC(=O)O)c1 + ClCl (chlorine) → O=Cc1cccc(C(Cl)CC(=O)O)c1 + Cl (hydrogen chloride) | chlorination of a saturated carbon | -28.1 | -27.6 |
| O=Cc1cccc(CCC(=O)O)c1 + CN (methylamine) → CN=Cc1cccc(CCC(=O)O)c1 + O (water) | imine formation with methylamine | -5.0 | -3.8 |